**Conformers (calculated, isolated molecules, atoms numbered as in the SMILES, hydrogens last, from a machine-learned potential, ±0.1 kcal/mol)**

**O/N=C(\Cl)CC(F)(F)F**

conformer	shape	relative energy (kcal/mol)
1	H10-O1-N2-C3 180°; N2-C3-C5-C6 -104°; C3-C5-C6-F7 176°	0.00
2	H10-O1-N2-C3 0°; N2-C3-C5-C6 -108°; C3-C5-C6-F7 56°	1.69

**O/N=C(/Cl)CC1CCC1**

conformer	shape	relative energy (kcal/mol)
1	H10-O1-N2-C3 -178°; N2-C3-C5-C6 -105°; C3-C5-C6-C7 171°	0.00
2	H10-O1-N2-C3 -179°; N2-C3-C5-C6 -86°; C3-C5-C6-C7 -69°	0.31
3	H10-O1-N2-C3 -178°; N2-C3-C5-C6 -107°; C3-C5-C6-C7 168°	0.50
4	H10-O1-N2-C3 -178°; N2-C3-C5-C6 -79°; C3-C5-C6-C7 -74°	1.33
5	H10-O1-N2-C3 177°; N2-C3-C5-C6 97°; C3-C5-C6-C7 -45°	2.21